**Conformers (computed, isolated molecules, atoms numbered as in the SMILES, hydrogens last, ±0.1 kcal/mol)**

CP(C)c1cc(-c2ccccc2)no1:

| conformer | shape | ΔE (kcal/mol) |
| --- | --- | --- |
| 1 | C1-P2-C4-C5 -129°; C5-C6-C7-C8 180° | 0.00 |
| 2 | C1-P2-C4-C5 -132°; C5-C6-C7-C8 -16° | 0.01 |
| 3 | C1-P2-C4-C5 -118°; C5-C6-C7-C8 -173° | 0.74 |
| 4 | C1-P2-C4-C5 -50°; C5-C6-C7-C8 0° | 2.15 |

CP(C)c1cc(-c2cccs2)no1:

| conformer | shape | ΔE (kcal/mol) |
| --- | --- | --- |
| 1 | C1-P2-C4-C5 -129°; C5-C6-C7-C8 0° | 0.00 |
| 2 | C1-P2-C4-C5 -129°; C5-C6-C7-C8 179° | 0.49 |
| 3 | C1-P2-C4-C5 48°; C5-C6-C7-C8 2° | 2.22 |

CP(C)c1cc(C(F)F)no1:

| conformer | shape | ΔE (kcal/mol) |
| --- | --- | --- |
| 1 | C1-P2-C4-C5 -129°; C5-C6-C7-F8 58° | 0.00 |
| 2 | C1-P2-C4-C5 117°; C5-C6-C7-F8 59° | 0.50 |

19
CP(C)c1cc(C(F)F)no1 conformer 1, 0.00 kcal/mol
C 0.81 1.61 -2.13
P -0.34 0.19 -1.93
C -1.92 1.12 -1.70
C 0.00 -0.20 -0.19
C 0.32 -1.38 0.42
C 0.47 -1.02 1.78
C 0.81 -1.88 2.95
F 2.01 -2.48 2.73
F -0.10 -2.88 3.08
N 0.26 0.25 1.99
O -0.03 0.78 0.75
H 0.68 2.36 -1.35
H 1.84 1.25 -2.11
H 0.63 2.07 -3.10
H -2.70 0.43 -1.40
H -2.19 1.55 -2.66
H -1.82 1.90 -0.96
H 0.43 -2.34 -0.04
H 0.86 -1.32 3.87

19
CP(C)c1cc(C(F)F)no1 conformer 2, 0.50 kcal/mol
C -1.29 1.48 2.06
P -0.91 1.86 0.30
C -2.30 1.00 -0.53
C 0.36 0.58 0.03
C 0.46 -0.50 -0.80
C 1.76 -0.99 -0.54
C 2.45 -2.17 -1.13
F 2.53 -2.02 -2.48
F 1.73 -3.29 -0.90
N 2.39 -0.28 0.36
O 1.51 0.73 0.72
H -1.55 0.43 2.20
H -2.12 2.10 2.37
H -0.43 1.72 2.67
H -3.21 1.56 -0.34
H -2.13 1.00 -1.61
H -2.42 -0.02 -0.18
H -0.28 -0.89 -1.48
H 3.45 -2.30 -0.73

CP(C)c1cc(C(N)=O)no1:

| conformer | shape | ΔE (kcal/mol) |
| --- | --- | --- |
| 1 | C1-P2-C4-C5 -130°; C5-C6-C7-N8 179°; C6-C7-N8-H19 1° | 0.00 |
| 2 | C1-P2-C4-C5 17°; C5-C6-C7-N8 -179°; C6-C7-N8-H19 -178° | 0.35 |
| 3 | C1-P2-C4-C5 -174°; C5-C6-C7-N8 -179°; C6-C7-N8-H19 1° | 1.21 |
| 4 | C1-P2-C4-C5 -50°; C5-C6-C7-N8 179°; C6-C7-N8-H19 1° | 1.65 |
| 5 | C1-P2-C4-C5 130°; C5-C6-C7-N8 29°; C6-C7-N8-H19 172° | 6.31 |